# Enthalpies of isomers, calculated (isolated molecules, 298.15 K)

## C15H24N6O2S (±0.3 kcal/mol)

{"isomer": "CNC(=O)n1cnc(/N=C/[C@@H]2CS[C@H]3CN(CO)CCCC[C@@H]23)n1", "enthalpy_above_the_lowest_of_these_kcal_per_mol": 1.9}
{"isomer": "CNC(=O)n1cnc(/N=C/[C@@H]2CS[C@@H]3CN(CO)CCCC[C@H]23)n1", "enthalpy_above_the_lowest_of_these_kcal_per_mol": 0.8}
{"isomer": "CNC(=O)n1cnc(/N=C/[C@@H]2CS[C@H]3CN(CO)CCCC[C@H]23)n1", "enthalpy_above_the_lowest_of_these_kcal_per_mol": 0.5}
{"isomer": "CNC(=O)n1cnc(/N=C/[C@@H]2CS[C@@H]3CN(CO)CCCC[C@@H]23)n1", "enthalpy_above_the_lowest_of_these_kcal_per_mol": 0.0}

## C11H9N7 (±0.8 kcal/mol)

{"isomer": "C=Cc1n[nH]c(/C=C/c2ccnc3[nH]nnc23)n1", "enthalpy_above_the_lowest_of_these_kcal_per_mol": 4.3}
{"isomer": "Nc1nnn(/C=C/c2ccc3nccnc3c2)n1", "enthalpy_above_the_lowest_of_these_kcal_per_mol": 0.0}

## C15H23N5O2S (±0.3 kcal/mol)

{"isomer": "CC(C)NN[C@@]1(/N=C\\c2ccccn2)SCC[C@@H](O)[C@H]1/C=N/O", "enthalpy_above_the_lowest_of_these_kcal_per_mol": 8.6}
{"isomer": "CC(C)NN[C@@]1(/N=C/c2ccccn2)SCC[C@H](O)[C@H]1/C=N\\O", "enthalpy_above_the_lowest_of_these_kcal_per_mol": 0.1}
{"isomer": "CC(C)NN[C@@]1(/N=C/c2ccccn2)SCC[C@H](O)[C@@H]1/C=N\\O", "enthalpy_above_the_lowest_of_these_kcal_per_mol": 0.0}

## C9H13N5O2S (±0.7 kcal/mol)

{"isomer": "NS(=O)(=O)[C@@H](/C=C/c1nccnn1)[C@H]1CCN1", "enthalpy_above_the_lowest_of_these_kcal_per_mol": 22.7}
{"isomer": "O=C(O[C@@H]1CCNCNC1)Sc1cnncn1", "enthalpy_above_the_lowest_of_these_kcal_per_mol": 0.0}

## C9H7ClFN (±0.5 kcal/mol)

{"isomer": "Fc1ccc(/C=C/C=N/Cl)cc1", "enthalpy_above_the_lowest_of_these_kcal_per_mol": 34.8}
{"isomer": "C=C/C=C/c1c(Cl)ccnc1F", "enthalpy_above_the_lowest_of_these_kcal_per_mol": 19.4}
{"isomer": "N#Cc1ccc(C[C@@H](F)Cl)cc1", "enthalpy_above_the_lowest_of_these_kcal_per_mol": 0.0}

## C9H14O3S (±0.2 kcal/mol)

{"isomer": "C#C[C@@H]1CC[C@H](S(C)(=O)=O)[C@H](O)C1", "enthalpy_above_the_lowest_of_these_kcal_per_mol": 1.9}
{"isomer": "C#C[C@@H]1CC[C@@H](S(C)(=O)=O)[C@H](O)C1", "enthalpy_above_the_lowest_of_these_kcal_per_mol": 0.5}
{"isomer": "C#C[C@@H]1CC[C@@H](S(C)(=O)=O)[C@@H](O)C1", "enthalpy_above_the_lowest_of_these_kcal_per_mol": 0.1}
{"isomer": "C#C[C@@H]1CC[C@H](S(C)(=O)=O)[C@@H](O)C1", "enthalpy_above_the_lowest_of_these_kcal_per_mol": 0.0}

## C16H20ClN5O (±1 kcal/mol)

{"isomer": "COc1nc(CN)c([C@@H](N)[C@H](C)c2ccccc2N)n1C#CCl", "enthalpy_above_the_lowest_of_these_kcal_per_mol": 58.5}
{"isomer": "CC[C@@](N)(CNC(=O)Nc1cccnn1)c1cc(Cl)ccc1C", "enthalpy_above_the_lowest_of_these_kcal_per_mol": 0.0}

## C10H10ClNO (±0.2 kcal/mol)

{"isomer": "C=CC/C(=N/O)c1ccc(Cl)cc1", "enthalpy_above_the_lowest_of_these_kcal_per_mol": 2.4}
{"isomer": "C=CC/C(=N\\O)c1ccc(Cl)cc1", "enthalpy_above_the_lowest_of_these_kcal_per_mol": 0.0}